Conformers, computed (isolated molecules, atoms numbered as in the SMILES, hydrogens last, from a machine-learned potential, ±0.4 kJ/mol)

**CC(=O)CCOC(=O)OC[C@H]1CO1**

conformer: shape | energy above the lowest (kJ/mol)
1: C1-C2-C4-C5 178°; C2-C4-C5-O6 175°; C4-C5-O6-C7 79°; C5-O6-C7-O8 -1°; O6-C7-O9-C10 -180° | 0.00
2: C1-C2-C4-C5 -161°; C2-C4-C5-O6 71°; C4-C5-O6-C7 -169°; C5-O6-C7-O8 -2°; O6-C7-O9-C10 -180° | 0.46
3: C1-C2-C4-C5 178°; C2-C4-C5-O6 179°; C4-C5-O6-C7 176°; C5-O6-C7-O8 0°; O6-C7-O9-C10 180° | 0.68
4: C1-C2-C4-C5 -179°; C2-C4-C5-O6 -174°; C4-C5-O6-C7 -79°; C5-O6-C7-O8 1°; O6-C7-O9-C10 -180° | 0.81
5: C1-C2-C4-C5 115°; C2-C4-C5-O6 -65°; C4-C5-O6-C7 176°; C5-O6-C7-O8 1°; O6-C7-O9-C10 180° | 1.00

**CC(=O)CCOC(=O)OCCc1ccccc1**

1: C1-C2-C4-C5 179°; C2-C4-C5-O6 -174°; C4-C5-O6-C7 -79°; C5-O6-C7-O8 0°; O6-C7-O9-C10 -179° | 0.00
2: C1-C2-C4-C5 153°; C2-C4-C5-O6 -69°; C4-C5-O6-C7 178°; C5-O6-C7-O8 2°; O6-C7-O9-C10 -179° | 1.49
3: C1-C2-C4-C5 158°; C2-C4-C5-O6 -70°; C4-C5-O6-C7 -80°; C5-O6-C7-O8 0°; O6-C7-O9-C10 179° | 1.74
4: C1-C2-C4-C5 -177°; C2-C4-C5-O6 -174°; C4-C5-O6-C7 -80°; C5-O6-C7-O8 0°; O6-C7-O9-C10 176° | 2.41
5: C1-C2-C4-C5 154°; C2-C4-C5-O6 -70°; C4-C5-O6-C7 177°; C5-O6-C7-O8 2°; O6-C7-O9-C10 -180° | 3.58

**CC(=O)CCOC(=O)OCCl**

1: C1-C2-C4-C5 178°; C2-C4-C5-O6 175°; C4-C5-O6-C7 78°; C5-O6-C7-O8 0°; O6-C7-O9-C10 175° | 0.00
2: C1-C2-C4-C5 -179°; C2-C4-C5-O6 -174°; C4-C5-O6-C7 -79°; C5-O6-C7-O8 0°; O6-C7-O9-C10 175° | 1.53
3: C1-C2-C4-C5 -160°; C2-C4-C5-O6 71°; C4-C5-O6-C7 -176°; C5-O6-C7-O8 -2°; O6-C7-O9-C10 176° | 1.56
4: C1-C2-C4-C5 178°; C2-C4-C5-O6 179°; C4-C5-O6-C7 177°; C5-O6-C7-O8 -1°; O6-C7-O9-C10 175° | 3.27
5: C1-C2-C4-C5 -160°; C2-C4-C5-O6 69°; C4-C5-O6-C7 80°; C5-O6-C7-O8 -1°; O6-C7-O9-C10 -176° | 3.28